Calculated proton affinities (isolated molecules, 298.15 K, from a machine-learned potential, ±2 kJ/mol)

**CC(=O)OCOCCc1ccccc1**

ion formed	atom	proton affinity (kJ/mol)
CC(=[OH+])OCOCCc1ccccc1	O	855.2
CC(=O)OC[OH+]CCc1ccccc1	O	834.4
CC(=O)[OH+]COCCc1ccccc1	O	805.6

**CSC1CCC(C(=O)O)C1**

ion formed	atom	proton affinity (kJ/mol)
C[SH+]C1CCC(C(=O)O)C1	S	888.5
CSC1CCC(C(O)=[OH+])C1	O	886.5

**O=C(O)C1Cc2nnccc2NC1NCC1CCCCCO1**

ion formed	atom	proton affinity (kJ/mol)
O=C(O)C1Cc2n[nH+]ccc2NC1NCC1CCCCCO1	N	1035.2
O=C(O)C1Cc2[nH+]nccc2NC1NCC1CCCCCO1	N	1001.2
O=C(O)C1Cc2nnccc2NC1[NH2+]CC1CCCCCO1	N	964.0
O=C(O)C1Cc2nnccc2[NH2+]C1NCC1CCCCCO1	N	952.3
O=C(O)C1Cc2nnccc2NC1NCC1CCCCC[OH+]1	O	913.4

**CSc1cccc(NC(=O)CC=O)c1**

ion formed	atom	proton affinity (kJ/mol)
CSc1cccc(NC(=[OH+])CC=O)c1	O	891.0
C[SH+]c1cccc(NC(=O)CC=O)c1	S	862.1